Oxime formation with NO by substituent, computed (isolated molecules, 298.15 K, machine-learned potential, ±0.5 kcal/mol)

{"substituent": "fluoro", "molecule": "O=C1CCCC1F", "product": "ON=C1CCCC1F + O", "reaction_enthalpy_kcal_per_mol": -13.6}
{"substituent": "4-(trifluoromethyl)phenyl", "molecule": "O=C1CCCC1c1ccc(C(F)(F)F)cc1", "product": "ON=C1CCCC1c1ccc(C(F)(F)F)cc1 + O", "reaction_enthalpy_kcal_per_mol": -10.9}
{"substituent": "methylthio", "molecule": "CSC1CCCC1=O", "product": "CSC1CCCC1=NO + O", "reaction_enthalpy_kcal_per_mol": -10.6}
{"substituent": "dimethylphosphino", "molecule": "CP(C)C1CCCC1=O", "product": "CP(C)C1CCCC1=NO + O", "reaction_enthalpy_kcal_per_mol": -10.2}
{"substituent": "propargyl", "molecule": "C#CCC1CCCC1=O", "product": "C#CCC1CCCC1=NO + O", "reaction_enthalpy_kcal_per_mol": -10.6}
{"substituent": "4-methoxyphenyl", "molecule": "COc1ccc(C2CCCC2=O)cc1", "product": "COc1ccc(C2CCCC2=NO)cc1 + O", "reaction_enthalpy_kcal_per_mol": -10.5}
{"substituent": "trimethylsilyl", "molecule": "C[Si](C)(C)C1CCCC1=O", "product": "C[Si](C)(C)C1CCCC1=NO + O", "reaction_enthalpy_kcal_per_mol": -9.4}
{"substituent": "cyclopropyl", "molecule": "O=C1CCCC1C1CC1", "product": "ON=C1CCCC1C1CC1 + O", "reaction_enthalpy_kcal_per_mol": -10.6}
{"substituent": "4-pyridyl", "molecule": "O=C1CCCC1c1ccncc1", "product": "ON=C1CCCC1c1ccncc1 + O", "reaction_enthalpy_kcal_per_mol": -10.8}
{"substituent": "ethyl", "molecule": "CCC1CCCC1=O", "product": "CCC1CCCC1=NO + O", "reaction_enthalpy_kcal_per_mol": -10.3}
{"substituent": "2-furyl", "molecule": "O=C1CCCC1c1ccco1", "product": "ON=C1CCCC1c1ccco1 + O", "reaction_enthalpy_kcal_per_mol": -10.9}
{"substituent": "H", "molecule": "O=C1CCCC1", "product": "ON=C1CCCC1 + O", "reaction_enthalpy_kcal_per_mol": -10.4}